Conformers of COC(=O)c1cc(OC)n[nH]1, computed (gas phase, atoms numbered as in the SMILES, hydrogens last, from a machine-learned potential, ±0.1 kcal/mol)

| conformer | shape | ΔE (kcal/mol) |
| --- | --- | --- |
| 1 | C1-O2-C3-O4 0°; O2-C3-C5-C6 0°; C6-C7-O8-C9 -180° | 0.00 |
| 2 | C1-O2-C3-O4 0°; O2-C3-C5-C6 179°; C6-C7-O8-C9 179° | 0.96 |
| 3 | C1-O2-C3-O4 0°; O2-C3-C5-C6 1°; C6-C7-O8-C9 0° | 2.38 |
| 4 | C1-O2-C3-O4 0°; O2-C3-C5-C6 180°; C6-C7-O8-C9 -1° | 3.11 |